Bond dissociation enthalpies of O=S(=O)(Nc1ccccc1)c1nncc2ncsc12, calculated (isolated molecules, 298.15 K, ±3 kJ/mol)

| bond | radicals formed | bond dissociation enthalpy (kJ/mol) |
| --- | --- | --- |
| N-S | O=[S](=O)c1nncc2ncsc12 + [NH]c1ccccc1 | 276.7 |
| C-S | O=[S](=O)Nc1ccccc1 + [c]1nncc2ncsc12 | 336.5 |
| N-H | O=S(=O)([N]c1ccccc1)c1nncc2ncsc12 + [H] | 394.5 |
| C-N | [NH]S(=O)(=O)c1nncc2ncsc12 + [c]1ccccc1 | 448.8 |
| C-H | O=S(=O)(Nc1ccccc1)c1nn[c]c2ncsc12 + [H] | 460.9 |
| C-H | O=S(=O)(Nc1ccccc1)c1nncc2n[c]sc12 + [H] | 466.1 |
| C-H | O=S(=O)(Nc1c[c]ccc1)c1nncc2ncsc12 + [H] | 473.0 |
| C-H | O=S(=O)(Nc1cc[c]cc1)c1nncc2ncsc12 + [H] | 474.4 |
| C-H | O=S(=O)(Nc1[c]cccc1)c1nncc2ncsc12 + [H] | 478.7 |